Computed bond dissociation enthalpies (gas phase, 298.15 K, ±2 kJ/mol)

COC(NC(=O)c1ccccc1)OC(C)=O

bond: radicals formed; bond dissociation enthalpy (kJ/mol)
- C-O: [CH3] + CC(=O)OC([O])NC(=O)c1ccccc1; 359.2
- C-O: C[O] + CC(=O)O[CH]NC(=O)c1ccccc1; 370.0
- C-N: CO[CH]OC(C)=O + [NH]C(=O)c1ccccc1; 410.1
- C-N: COC([NH])OC(C)=O + O=[C]c1ccccc1; 409.2
- C-C: COC(N[C]=O)OC(C)=O + [c]1ccccc1; 426.6
- C-O: CO[CH]NC(=O)c1ccccc1 + CC([O])=O; 370.7
- C-O: COC([O])NC(=O)c1ccccc1 + C[C]=O; 421.5
- C-C: COC(NC(=O)c1ccccc1)O[C]=O + [CH3]; 391.9
- C-H: [CH2]OC(NC(=O)c1ccccc1)OC(C)=O + [H]; 410.7
- C-H: CO[C](NC(=O)c1ccccc1)OC(C)=O + [H]; 412.2
- N-H: COC([N]C(=O)c1ccccc1)OC(C)=O + [H]; 461.0
- C-H: COC(NC(=O)c1[c]cccc1)OC(C)=O + [H]; 466.7
- C-H: COC(NC(=O)c1c[c]ccc1)OC(C)=O + [H]; 472.2
- C-H: COC(NC(=O)c1cc[c]cc1)OC(C)=O + [H]; 472.7
- C-H: [CH2]C(=O)OC(NC(=O)c1ccccc1)OC + [H]; 412.3

CC(=O)OCCCCS

- C-C: [CH3] + O=[C]OCCCCS; 395.6
- C-O: C[C]=O + [O]CCCCS; 418.9
- C-O: CC([O])=O + [CH2]CCCS; 374.9
- C-C: [CH2]OC(C)=O + [CH2]CCS; 375.5
- C-C: [CH2]COC(C)=O + [CH2]CS; 375.8
- C-C: [CH2]CCOC(C)=O + [CH2]S; 350.9
- C-S: [CH2]CCCOC(C)=O + [SH]; 314.3
- C-H: [CH2]C(=O)OCCCCS + [H]; 412.1
- C-H: CC(=O)O[CH]CCCS + [H]; 410.6
- C-H: CC(=O)OC[CH]CCS + [H]; 414.5
- C-H: CC(=O)OCC[CH]CS + [H]; 411.6
- C-H: CC(=O)OCCC[CH]S + [H]; 394.0
- S-H: CC(=O)OCCCC[S] + [H]; 363.6